# Conformers, computed (gas phase, atoms numbered as in the SMILES, hydrogens last, ±0.1 kcal/mol)

## NC/C=C/C=C\C=C/C=O

{"conformer": "1", "shape": "H11-N1-C2-C3 70°; N1-C2-C3-C4 7°; C3-C4-C5-C6 -180°; C5-C6-C7-C8 -179°; C7-C8-C9-O10 180°", "delta_e_kcal_per_mol": 0.00}
{"conformer": "2", "shape": "H11-N1-C2-C3 64°; N1-C2-C3-C4 116°; C3-C4-C5-C6 180°; C5-C6-C7-C8 -180°; C7-C8-C9-O10 180°", "delta_e_kcal_per_mol": 0.31}
{"conformer": "3", "shape": "H11-N1-C2-C3 59°; N1-C2-C3-C4 0°; C3-C4-C5-C6 180°; C5-C6-C7-C8 180°; C7-C8-C9-O10 0°", "delta_e_kcal_per_mol": 0.81}
{"conformer": "4", "shape": "H11-N1-C2-C3 179°; N1-C2-C3-C4 123°; C3-C4-C5-C6 180°; C5-C6-C7-C8 180°; C7-C8-C9-O10 -180°", "delta_e_kcal_per_mol": 1.75}
{"conformer": "5", "shape": "H11-N1-C2-C3 59°; N1-C2-C3-C4 2°; C3-C4-C5-C6 174°; C5-C6-C7-C8 -48°; C7-C8-C9-O10 167°", "delta_e_kcal_per_mol": 2.06}

## NC/C=C/C=C/C=C/CC(=O)O

{"conformer": "1", "shape": "H13-N1-C2-C3 66°; N1-C2-C3-C4 -123°; C3-C4-C5-C6 -180°; C5-C6-C7-C8 -180°; C7-C8-C9-C10 -129°", "delta_e_kcal_per_mol": 0.00}
{"conformer": "2", "shape": "H13-N1-C2-C3 -66°; N1-C2-C3-C4 125°; C3-C4-C5-C6 -179°; C5-C6-C7-C8 -179°; C7-C8-C9-C10 -128°", "delta_e_kcal_per_mol": 0.01}
{"conformer": "3", "shape": "H13-N1-C2-C3 52°; N1-C2-C3-C4 -116°; C3-C4-C5-C6 -179°; C5-C6-C7-C8 -179°; C7-C8-C9-C10 -127°", "delta_e_kcal_per_mol": 0.09}
{"conformer": "4", "shape": "H13-N1-C2-C3 -175°; N1-C2-C3-C4 6°; C3-C4-C5-C6 179°; C5-C6-C7-C8 179°; C7-C8-C9-C10 127°", "delta_e_kcal_per_mol": 0.32}
{"conformer": "5", "shape": "H13-N1-C2-C3 -175°; N1-C2-C3-C4 -122°; C3-C4-C5-C6 -179°; C5-C6-C7-C8 -179°; C7-C8-C9-C10 -129°", "delta_e_kcal_per_mol": 1.68}

## NC/C=C/C=C/C=C\CC(=O)O

{"conformer": "1", "shape": "H13-N1-C2-C3 176°; N1-C2-C3-C4 125°; C3-C4-C5-C6 -179°; C5-C6-C7-C8 -179°; C7-C8-C9-C10 -150°", "delta_e_kcal_per_mol": 0.00}
{"conformer": "2", "shape": "H13-N1-C2-C3 52°; N1-C2-C3-C4 -116°; C3-C4-C5-C6 -180°; C5-C6-C7-C8 179°; C7-C8-C9-C10 80°", "delta_e_kcal_per_mol": 0.20}
{"conformer": "3", "shape": "H13-N1-C2-C3 53°; N1-C2-C3-C4 -117°; C3-C4-C5-C6 180°; C5-C6-C7-C8 178°; C7-C8-C9-C10 96°", "delta_e_kcal_per_mol": 0.27}
{"conformer": "4", "shape": "H13-N1-C2-C3 -52°; N1-C2-C3-C4 116°; C3-C4-C5-C6 179°; C5-C6-C7-C8 177°; C7-C8-C9-C10 97°", "delta_e_kcal_per_mol": 0.31}
{"conformer": "5", "shape": "H13-N1-C2-C3 -174°; N1-C2-C3-C4 7°; C3-C4-C5-C6 -180°; C5-C6-C7-C8 178°; C7-C8-C9-C10 93°", "delta_e_kcal_per_mol": 0.59}

## NC/C=C/C=C\C=C/CC(=O)O

{"conformer": "1", "shape": "H13-N1-C2-C3 42°; N1-C2-C3-C4 -114°; C3-C4-C5-C6 -167°; C5-C6-C7-C8 52°; C7-C8-C9-C10 -116°", "delta_e_kcal_per_mol": 0.00}
{"conformer": "2", "shape": "H13-N1-C2-C3 -64°; N1-C2-C3-C4 -117°; C3-C4-C5-C6 -180°; C5-C6-C7-C8 180°; C7-C8-C9-C10 161°", "delta_e_kcal_per_mol": 0.28}
{"conformer": "3", "shape": "H13-N1-C2-C3 -174°; N1-C2-C3-C4 7°; C3-C4-C5-C6 180°; C5-C6-C7-C8 -180°; C7-C8-C9-C10 -170°", "delta_e_kcal_per_mol": 0.31}
{"conformer": "4", "shape": "H13-N1-C2-C3 -66°; N1-C2-C3-C4 125°; C3-C4-C5-C6 -180°; C5-C6-C7-C8 176°; C7-C8-C9-C10 92°", "delta_e_kcal_per_mol": 0.58}
{"conformer": "5", "shape": "H13-N1-C2-C3 -58°; N1-C2-C3-C4 -122°; C3-C4-C5-C6 179°; C5-C6-C7-C8 -177°; C7-C8-C9-C10 -96°", "delta_e_kcal_per_mol": 2.22}

## NC/C=C/C=C\C=C\CCO

{"conformer": "1", "shape": "H12-N1-C2-C3 -175°; N1-C2-C3-C4 -125°; C3-C4-C5-C6 179°; C5-C6-C7-C8 179°; C7-C8-C9-C10 13°", "delta_e_kcal_per_mol": 0.00}
{"conformer": "2", "shape": "H12-N1-C2-C3 -63°; N1-C2-C3-C4 -116°; C3-C4-C5-C6 -180°; C5-C6-C7-C8 180°; C7-C8-C9-C10 121°", "delta_e_kcal_per_mol": 0.02}
{"conformer": "3", "shape": "H12-N1-C2-C3 53°; N1-C2-C3-C4 -116°; C3-C4-C5-C6 180°; C5-C6-C7-C8 180°; C7-C8-C9-C10 -116°", "delta_e_kcal_per_mol": 0.15}
{"conformer": "4", "shape": "H12-N1-C2-C3 59°; N1-C2-C3-C4 0°; C3-C4-C5-C6 -180°; C5-C6-C7-C8 -180°; C7-C8-C9-C10 -116°", "delta_e_kcal_per_mol": 0.16}
{"conformer": "5", "shape": "H12-N1-C2-C3 -63°; N1-C2-C3-C4 -116°; C3-C4-C5-C6 -179°; C5-C6-C7-C8 180°; C7-C8-C9-C10 -124°", "delta_e_kcal_per_mol": 0.70}

## NC/C=C/C=C/C=C/CN

{"conformer": "1", "shape": "H11-N1-C2-C3 -53°; N1-C2-C3-C4 116°; C3-C4-C5-C6 180°; C5-C6-C7-C8 -180°; C7-C8-C9-N10 0°", "delta_e_kcal_per_mol": 0.00}
{"conformer": "2", "shape": "H11-N1-C2-C3 64°; N1-C2-C3-C4 -124°; C3-C4-C5-C6 180°; C5-C6-C7-C8 180°; C7-C8-C9-N10 6°", "delta_e_kcal_per_mol": 0.20}
{"conformer": "3", "shape": "H11-N1-C2-C3 -53°; N1-C2-C3-C4 115°; C3-C4-C5-C6 180°; C5-C6-C7-C8 180°; C7-C8-C9-N10 6°", "delta_e_kcal_per_mol": 0.21}
{"conformer": "4", "shape": "H11-N1-C2-C3 67°; N1-C2-C3-C4 6°; C3-C4-C5-C6 -180°; C5-C6-C7-C8 180°; C7-C8-C9-N10 -6°", "delta_e_kcal_per_mol": 0.57}
{"conformer": "5", "shape": "H11-N1-C2-C3 59°; N1-C2-C3-C4 122°; C3-C4-C5-C6 -179°; C5-C6-C7-C8 -180°; C7-C8-C9-N10 -116°", "delta_e_kcal_per_mol": 1.53}